Computed positions (bohr) and forces (hartree/bohr, ±0.00018), distorted molecules. Atoms in the order of the SMILES, hydrogens last

CP(C)/C=C/C=N\C#N

Energy above the relaxed shape: 0.0426 hartree

atom x y z Fx Fy Fz
C1 -1.170 1.006 -5.140 -0.0107 0.0034 0.0315
P2 0.694 2.341 -2.396 -0.0221 0.0260 -0.0244
C3 -1.933 3.466 -0.420 -0.0384 -0.0465 0.0017
C4 1.742 -0.396 -0.875 -0.0083 -0.0181 0.0292
C5 1.387 -1.009 1.607 0.0020 -0.0032 -0.0174
C6 2.500 -3.366 2.592 -0.0384 0.0740 -0.0071
N7 2.101 -3.962 4.862 0.0833 -0.1041 -0.0677
C8 0.916 -2.770 6.393 -0.1203 0.1112 0.1678
N9 -0.233 -1.735 8.097 0.0390 -0.0340 -0.0601
H10 0.195 0.026 -6.216 0.0113 -0.0139 -0.0171
H11 -2.022 2.499 -6.301 0.0032 -0.0037 0.0073
H12 -2.624 -0.334 -4.395 0.0102 0.0118 -0.0091
H13 -1.289 4.160 1.361 0.0040 0.0100 0.0101
H14 -3.392 1.845 0.040 0.0315 0.0236 -0.0072
H15 -3.168 4.806 -1.379 0.0110 0.0071 -0.0021
H16 2.873 -1.694 -1.961 0.0050 -0.0018 -0.0064
H17 0.173 0.150 2.852 0.0107 -0.0095 -0.0062
H18 3.591 -4.384 1.357 0.0265 -0.0324 -0.0229

C=CCc1ccnc(C(F)(F)F)n1

Energy above the relaxed shape: 0.0465 hartree

atom x y z Fx Fy Fz
C1 3.639 -0.883 5.422 0.0099 0.0097 0.0817
C2 3.362 -0.576 3.086 -0.0206 -0.0097 -0.1464
C3 2.283 1.740 1.742 0.0515 0.0157 0.0685
C4 0.153 1.167 0.272 -0.0866 -0.0077 -0.0095
C5 -2.281 1.807 1.200 -0.0549 -0.0014 -0.0280
C6 -4.478 1.257 -0.369 0.0346 -0.0221 0.0141
N7 -4.151 -0.052 -2.557 -0.0197 0.0151 0.0175
C8 -1.826 -0.615 -3.108 0.0337 0.0198 -0.0037
C9 -1.343 -1.902 -5.549 0.0085 -0.0476 -0.0879
F10 0.700 -1.158 -6.986 -0.0197 0.0174 0.0294
F11 -3.291 -1.936 -7.258 0.0068 0.0197 0.0268
F12 -0.865 -4.366 -5.263 0.0001 -0.0082 0.0241
N13 0.349 -0.077 -1.908 -0.0044 -0.0002 0.0016
H14 4.392 -2.564 6.125 0.0083 -0.0239 0.0132
H15 3.290 0.626 6.746 -0.0020 0.0017 0.0033
H16 3.644 -2.112 1.583 0.0028 0.0165 0.0308
H17 1.923 3.102 3.333 -0.0035 -0.0057 -0.0219
H18 3.651 2.537 0.497 0.0181 0.0063 -0.0066
H19 -2.744 2.750 2.986 0.0146 -0.0033 -0.0068
H20 -6.500 1.472 0.168 0.0226 0.0079 -0.0001